## Computed electron affinities of radicals (isolated molecules, 298.15 K, ±0.4 kcal/mol)

radical	anion	electron affinity (kcal/mol)
CC(C)CC=C[O]	CC(C)CC=C[O-]	41.2